**Bond lengths and angles (calculated, isolated molecules, atoms numbered as in the SMILES, hydrogens last)**

C=CO[C@@H](/C=C\OC(C)=O)OC(F)(F)F:

bond: length (Å)
C1=C2: 1.329
C2-O3: 1.369
O3-C4: 1.384
C4-C5: 1.487
C5=C6: 1.328
C6-O7: 1.375
O7-C8: 1.370
C8-C9: 1.495
C8=O10: 1.197
C4-O11: 1.453
O11-C12: 1.337
C12-F13: 1.320
C12-F14: 1.344
C12-F15: 1.336

angle: value (degrees)
C1-C2-O3: 128.1
C2-O3-C4: 117.9
O3-C4-C5: 107.4
O3-C4-O11: 105.9
C5-C4-O11: 111.0
C4-C5-C6: 123.4
C5-C6-O7: 119.9
C6-O7-C8: 117.0
O7-C8-C9: 109.9
O7-C8-O10: 123.3
C9-C8-O10: 126.8
C4-O11-C12: 117.2
O11-C12-F13: 108.3
O11-C12-F14: 112.7

C=CO[C@@H](/C=C/OC(C)=O)Oc1ccccc1:

bond: length (Å)
C1=C2: 1.328
C2-O3: 1.371
O3-C4: 1.409
C4-C5: 1.496
C5=C6: 1.327
C6-O7: 1.376
O7-C8: 1.367
C8-C9: 1.496
C8=O10: 1.198
C4-O11: 1.406
O11-C12: 1.375
C12:C13: 1.393
C13:C14: 1.386
C14:C15: 1.393
C15:C16: 1.387
C16:C17: 1.394
C17:C12: 1.391

angle: value (degrees)
C1-C2-O3: 120.7
C2-O3-C4: 115.9
O3-C4-C5: 113.3
O3-C4-O11: 112.7
C5-C4-O11: 106.4
C4-C5-C6: 122.3
C5-C6-O7: 119.0
C6-O7-C8: 116.9
O7-C8-C9: 109.9
O7-C8-O10: 123.6
C9-C8-O10: 126.5
C4-O11-C12: 117.7
O11-C12-C13: 115.1
O11-C12-C17: 124.3

C=CO[C@@H](/C=C\OC(C)=O)Oc1ccccc1:

bond: length (Å)
C1=C2: 1.331
C2-O3: 1.365
O3-C4: 1.398
C4-C5: 1.491
C5=C6: 1.328
C6-O7: 1.380
O7-C8: 1.369
C8-C9: 1.495
C8=O10: 1.197
C4-O11: 1.418
O11-C12: 1.366
C12:C13: 1.395
C13:C14: 1.385
C14:C15: 1.394
C15:C16: 1.387
C16:C17: 1.395
C17:C12: 1.392

angle: value (degrees)
C1-C2-O3: 128.0
C2-O3-C4: 116.5
O3-C4-C5: 107.1
O3-C4-O11: 107.0
C5-C4-O11: 110.6
C4-C5-C6: 124.7
C5-C6-O7: 120.2
C6-O7-C8: 117.0
O7-C8-C9: 109.9
O7-C8-O10: 123.4
C9-C8-O10: 126.7
C4-O11-C12: 118.3
O11-C12-C13: 115.4
O11-C12-C17: 124.3

C=CO[C@@H](/C=C/OC(F)(F)F)[C@H]1CO1:

bond: length (Å)
C1=C2: 1.332
C2-O3: 1.361
O3-C4: 1.419
C4-C5: 1.499
C5=C6: 1.323
C6-O7: 1.386
O7-C8: 1.346
C8-F9: 1.335
C8-F10: 1.334
C8-F11: 1.317
C4-C12: 1.507
C12-C13: 1.457
C13-O14: 1.435
O14-C12: 1.424

angle: value (degrees)
C1-C2-O3: 128.0
C2-O3-C4: 117.5
O3-C4-C5: 113.2
O3-C4-C12: 105.9
C5-C4-C12: 110.3
C4-C5-C6: 122.8
C5-C6-O7: 119.4
C6-O7-C8: 115.4
O7-C8-F9: 112.2
O7-C8-F10: 112.3
O7-C8-F11: 108.0
F9-C8-F10: 106.9
F9-C8-F11: 108.7
F10-C8-F11: 108.8

C=CO[C@@H](/C=C\OC(F)(F)F)CN:

bond: length (Å)
C1=C2: 1.333
C2-O3: 1.358
O3-C4: 1.426
C4-C5: 1.496
C5=C6: 1.325
C6-O7: 1.390
O7-C8: 1.348
C8-F9: 1.317
C8-F10: 1.333
C8-F11: 1.333
C4-C12: 1.526
C12-N13: 1.451

angle: value (degrees)
C1-C2-O3: 128.3
C2-O3-C4: 117.1
O3-C4-C5: 110.2
O3-C4-C12: 105.8
C5-C4-C12: 111.2
C4-C5-C6: 125.4
C5-C6-O7: 119.8
C6-O7-C8: 115.6
O7-C8-F9: 107.9
O7-C8-F10: 112.1
O7-C8-F11: 112.1
F9-C8-F10: 108.8
F9-C8-F11: 108.8
F10-C8-F11: 107.0